Vibrations of c1onnc1CCC[C@@]12CCCCC[C@@H]1CC2, C14H22N2O, calculated (gas phase, harmonic)

Harmonic vibrations (cm^-1): 18, 23, 41, 59, 98, 133, 168, 190, 219, 235, 287, 296, 323, 325, 345, 392, 404, 420, 460, 504, 540, 628, 642, 653, 660, 719, 728, 747, 787, 827, 843, 848, 858, 866, 903, 907, 932, 958, 970, 979, 985, 993, 1023, 1038, 1047, 1052, 1066, 1085, 1102, 1123, 1134, 1136, 1154, 1177, 1210, 1216, 1226, 1242, 1244, 1249, 1261, 1276, 1286, 1290, 1309, 1321, 1329, 1344, 1355, 1360, 1375, 1380, 1391, 1394, 1399, 1402, 1410, 1436, 1478, 1482, 1488, 1488, 1489, 1491, 1499, 1502, 1504, 1512, 1633, 3009, 3011, 3012, 3014, 3022, 3024, 3028, 3031, 3049, 3050, 3054, 3055, 3058, 3062, 3063, 3066, 3070, 3080, 3098, 3102, 3120, 3286
Zero-point energy: 907.3 kJ/mol
Entropy at 298.15 K (vibrations below 60 cm^-1 counted as 60): 525.5 J/(mol K)
Rotational constants (GHz): 0.754, 0.260, 0.232